## Calculated bond dissociation enthalpies of COC1CCCC(Br)N1 (isolated molecules, 298.15 K, some bonds left out, ±0.5 kcal/mol)

{"bond": "C-H", "radicals_formed": "COC1[CH]CCC(Br)N1 + hydrogen atom, [H]", "bond_dissociation_enthalpy_kcal_per_mol": 101.7}
{"bond": "C-H", "radicals_formed": "COC1C[CH]CC(Br)N1 + hydrogen atom, [H]", "bond_dissociation_enthalpy_kcal_per_mol": 100.6}
{"bond": "N-H", "radicals_formed": "COC1CCCC(Br)[N]1 + hydrogen atom, [H]", "bond_dissociation_enthalpy_kcal_per_mol": 98.6}
{"bond": "C-H", "radicals_formed": "[CH2]OC1CCCC(Br)N1 + hydrogen atom, [H]", "bond_dissociation_enthalpy_kcal_per_mol": 96.6}
{"bond": "C-H", "radicals_formed": "COC1CCC[C](Br)N1 + hydrogen atom, [H]", "bond_dissociation_enthalpy_kcal_per_mol": 94.9}
{"bond": "C-H", "radicals_formed": "CO[C]1CCCC(Br)N1 + hydrogen atom, [H]", "bond_dissociation_enthalpy_kcal_per_mol": 94.9}
{"bond": "C-O", "radicals_formed": "methoxy radical, C[O] + BrC1CCC[CH]N1", "bond_dissociation_enthalpy_kcal_per_mol": 83.4}
{"bond": "C-O", "radicals_formed": "methyl radical, [CH3] + [O]C1CCCC(Br)N1", "bond_dissociation_enthalpy_kcal_per_mol": 82.3}
{"bond": "C-Br", "radicals_formed": "COC1CCC[CH]N1 + bromine atom, [Br]", "bond_dissociation_enthalpy_kcal_per_mol": 70.2}